Geometry and vibrations of N[C@](CCl)([C@@H](OC(=O)c1nnns1)C(F)(F)F)[N+](=O)[O-], C6H5ClF3N5O4S, calculated (isolated molecules, Å, at the energy minimum):

25
N[C@](CCl)([C@@H](OC(=O)c1nnns1)C(F)(F)F)[N+](=O)[O-]
F 0.24 2.43 -1.36
C 2.58 -0.34 -1.29
C 0.10 0.08 -0.90
C 1.48 -0.08 -0.26
O 1.48 -1.43 1.72
H 2.31 -1.16 -1.93
N -2.39 0.66 2.35
O 1.03 -2.43 -0.15
O -0.81 0.30 0.18
H -0.17 -0.82 -1.44
O -2.26 -1.22 -0.67
C -2.74 -0.16 1.39
F -1.34 1.29 -2.28
H 1.08 1.13 1.30
H 2.68 0.84 1.05
Cl 4.10 -0.75 -0.47
F 0.69 1.04 -2.96
N 1.32 -1.45 0.52
N -3.33 0.68 3.32
N -4.35 -0.08 3.13
H 2.75 0.56 -1.86
C -0.07 1.25 -1.88
C -1.94 -0.43 0.18
N 1.79 0.98 0.60
S -4.23 -0.91 1.69

Vibrational wavenumbers, cm⁻¹: 15, 27, 30, 43, 62, 78, 83, 101, 121, 146, 177, 203, 214, 226, 281, 289, 298, 312, 337, 357, 382, 444, 492, 497, 523, 536, 545, 589, 638, 643, 661, 733, 742, 763, 765, 797, 813, 827, 849, 912, 931, 941, 990, 1026, 1050, 1076, 1146, 1189, 1212, 1231, 1239, 1294, 1319, 1327, 1342, 1376, 1382, 1403, 1424, 1470, 1472, 1624, 1673, 1812, 3121, 3124, 3198, 3533, 3620
Zero-point energy: 91.6 kcal/mol
Entropy at 298.15 K (vibrations below 60 cm^-1 counted as 60): 598.1 J/(mol K)
Rotational constants (GHz): 0.480, 0.183, 0.156